Binding of pairs of molecules, computed (isolated molecules, best geometry found, against the relaxed molecules far apart, ±0.1 kcal/mol):

{"pair": "NCNC(N)=O with CN (methylamine)", "energy_gained_on_contact_kcal_per_mol": 7.3}

20
NCNC(N)=O and CN, energy gained on contact 7.3 kcal/mol
N -2.0576 0.7893 0.4730
C -1.2733 1.6340 -0.4286
N 0.0961 1.1983 -0.4905
C 0.8808 1.4220 0.6132
N 2.0930 0.7735 0.5714
O 0.5599 2.1690 1.5231
H -3.0394 1.0236 0.3930
H -1.7841 1.0117 1.4237
H -1.2632 2.6827 -0.1331
H -1.6976 1.5556 -1.4274
H 0.2843 0.3300 -0.9734
H 2.1542 -0.0442 -0.0126
H 2.5715 0.7423 1.4528
C 0.1053 -2.2403 0.0947
N 0.7917 -1.7745 -1.1195
H -0.7553 -1.6007 0.2813
H -0.2285 -3.2781 0.0404
H 0.7800 -2.1408 0.9426
H 0.1830 -1.8983 -1.9187
H 1.5993 -2.3552 -1.3053